Electron affinities of radicals, computed (isolated molecules, 298.15 K, ±2 kJ/mol)

radical: anion | electron affinity (kJ/mol)
CC(C)C1CCC(C[NH])C(Cl)C1: CC(C)C1CCC(C[NH-])C(Cl)C1 | 97
CC(C)C1CCC(N)C(C[NH])C1: CC(C)C1CCC(N)C(C[NH-])C1 | 102
CC(C)C1CCC([NH])C(CN)C1: CC(C)C1CCC([NH-])C(CN)C1 | 114
CC(C)C1C[C](S(C)(=O)=O)CCC1[N+](=O)[O-]: CC(C)C1C[C-](S(C)(=O)=O)CCC1[N+](=O)[O-] | 206
[CH2]S(=O)(=O)C1CCC([N+](=O)[O-])C(C(C)C)C1: [CH2-]S(=O)(=O)C1CCC([N+](=O)[O-])C(C(C)C)C1 | 248